# Conformers of C(=C/[C@H]1CCC[C@H]2CSC[C@H]21)/CCc1nn[nH]n1 (calculated, gas phase, atoms numbered as in the SMILES, hydrogens last, from a machine-learned potential, ±0.1 kcal/mol)

conformer: shape | energy above the lowest (kcal/mol)
1: C1-C2-C3-C4 121°; C2-C1-C12-C13 -103°; C1-C12-C13-C14 68°; C12-C13-C14-N15 -119°; C2 on C3 equatorial; C8 on C7 equatorial; C10 on C11 axial | 0.00
2: C1-C2-C3-C4 124°; C2-C1-C12-C13 85°; C1-C12-C13-C14 56°; C12-C13-C14-N15 48°; C2 on C3 equatorial; C8 on C7 equatorial; C10 on C11 axial | 1.66
3: C1-C2-C3-C4 134°; C2-C1-C12-C13 110°; C1-C12-C13-C14 61°; C12-C13-C14-N15 60°; C2 on C3 equatorial; C8 on C7 equatorial; C10 on C11 axial | 1.75
4: C1-C2-C3-C4 132°; C2-C1-C12-C13 -107°; C1-C12-C13-C14 -61°; C12-C13-C14-N15 -59°; C2 on C3 equatorial; C8 on C7 equatorial; C10 on C11 axial | 1.81
5: C1-C2-C3-C4 -11°; C2-C1-C12-C13 -92°; C1-C12-C13-C14 -55°; C12-C13-C14-N15 -61°; C2 on C3 equatorial; C8 on C7 equatorial; C10 on C11 axial | 4.39